# Calculated heats of reaction (gas phase, 298.15 K, ±2 to 5 kJ/mol)

| reaction | type | ΔH (kJ/mol) | ΔG (kJ/mol) |
| --- | --- | --- | --- |
| O=C(O)CCC(=O)CC1CO1 -> CCC(=O)CC1CO1 + O=C=O | loss of carbon dioxide | -22.8 | -68.2 |
| O=C(O)CCC(=O)CC1CO1 + CO -> COC(O)(CCC(=O)O)CC1CO1 | addition of methanol to the carbonyl group | -44.4 | 15.1 |
| O=C(O)CCC(=O)CC1CO1 + CO -> COC(=O)CCC(=O)CC1CO1 + O | esterification with methanol | -20.5 | -14.8 |
| O=C(O)CCC(=O)CC1CO1 + O -> O=C(O)CCC(O)(O)CC1CO1 | hydration of the carbonyl group | -26.2 | 23.7 |
| C#CCC(O)C=Cc1ccco1 + [H][H] -> C#CCC(O)CCc1ccco1 | hydrogenation of the C=C bond | -110.8 | -74.7 |
| C#CCC(O)C=Cc1ccco1 + Cl -> C#CCC(O)C(Cl)Cc1ccco1 | addition of hydrogen chloride to the C=C bond | -51.0 | -5.1 |
| C#CCC(O)C=Cc1ccco1 + C -> C#CCC(O)C=C + Cc1ccco1 | exchange of groups with methane | 33.4 | 23.8 |
| C#CCC(O)C=Cc1ccco1 + Br -> C#CCC(O)CC(Br)c1ccco1 | addition of hydrogen bromide to the C=C bond | -59.7 | -14.1 |
| Cc1nncc(OC(C)CP(C)C)c1SC(F)F + C -> CCOc1cnnc(C)c1SC(F)F + CCP(C)C | exchange of groups with methane | 27.8 | 12.5 |
| Cc1nncc(OC(C)CP(C)C)c1SC(F)F + OO -> Cc1nncc(OC(C)CP(C)C)c1S(=O)C(F)F + O | oxidation of the sulfur atom with hydrogen peroxide | -176.1 | -170.5 |
| Cc1nncc(OC(C)CP(C)C)c1SC(F)F + O[N+](=O)[O-] -> Cc1nnc([N+](=O)[O-])c(OC(C)CP(C)C)c1SC(F)F + O | nitration of the aromatic ring with nitric acid | -94.0 | -88.6 |
| Cc1nncc(OC(C)CP(C)C)c1SC(F)F + ClCl -> Cc1nncc(OC(C)(Cl)CP(C)C)c1SC(F)F + Cl | chlorination of a saturated carbon | -127.3 | -121.9 |
| OB(O)c1cccc2c1CCCC2 + ClCl -> OB(O)c1cc(Cl)cc2c1CCCC2 + Cl | chlorination of the aromatic ring | -117.8 | -115.5 |
| OB(O)c1cccc2c1CCCC2 + ClCl -> OB(O)c1cccc2c1C(Cl)CCC2 + Cl | chlorination of a saturated carbon | -123.5 | -119.8 |
| OB(O)c1cccc2c1CCCC2 + O[N+](=O)[O-] -> O=[N+]([O-])c1ccc(B(O)O)c2c1CCCC2 + O | nitration of the aromatic ring with nitric acid | -110.3 | -103.3 |
| OB(O)c1cccc2c1CCCC2 + ClCl -> OB(O)c1cccc2c1CC(Cl)CC2 + Cl | chlorination of a saturated carbon | -125.7 | -123.1 |
| OCC1C=CCCC1 + O -> OCC1CCCC(O)C1 | addition of water to the C=C bond | -43.8 | 3.5 |
| OCC1C=CCCC1 + Br -> OCC1CCCC(Br)C1 | addition of hydrogen bromide to the C=C bond | -76.1 | -30.9 |
| OCC1C=CCCC1 -> O=CC1C=CCCC1 + [H][H] | loss of hydrogen from the alcohol | 72.6 | 36.0 |
| OCC1C=CCCC1 + Cl -> OCC1CCCCC1Cl | addition of hydrogen chloride to the C=C bond | -69.4 | -22.3 |
| CS(=O)(=O)C1CCC(CO)CC1 + C -> CC1CCC(S(C)(=O)=O)CC1 + CO | exchange of groups with methane | 22.1 | 14.2 |
| CS(=O)(=O)C1CCC(CO)CC1 + ClCl -> CS(=O)(=O)C1CCC(CO)CC1Cl + Cl | chlorination of a saturated carbon | -113.9 | -109.7 |
| CS(=O)(=O)C1CCC(CO)CC1 -> C=C1CCC(S(C)(=O)=O)CC1 + O | loss of water | 30.4 | -15.5 |
| CS(=O)(=O)C1CCC(CO)CC1 + ClCl -> O=S(=O)(CCl)C1CCC(CO)CC1 + Cl | chlorination of a saturated carbon | -98.0 | -94.6 |
| CN(C)C=CB(O)O + ClCl -> CN(C=CB(O)O)CCl + Cl | chlorination of a saturated carbon | -135.9 | -132.5 |
| CN(C)C=CB(O)O + O -> CN(C)CC(O)B(O)O | addition of water to the C=C bond | -5.1 | 45.2 |
| CN(C)C=CB(O)O + BrBr -> CN(C)C(Br)C(Br)B(O)O | addition of bromine to the C=C bond | -105.2 | -57.3 |
| CN(C)C=CB(O)O + C=CC=C -> CN(C)C1CC=CCC1B(O)O | Diels-Alder reaction with 1,3-butadiene | -132.1 | -63.5 |
| COC(=O)c1cccc(C=CCC=O)c1 + OO -> COC(=O)c1cccc(C=CCC(=O)O)c1 + O | oxidation of the C(=O)-H group with hydrogen peroxide | -370.9 | -364.3 |
| COC(=O)c1cccc(C=CCC=O)c1 + O -> CO + O=CCC=Cc1cccc(C(=O)O)c1 | hydrolysis of the C(=O)-O bond | 20.7 | 15.2 |
| COC(=O)c1cccc(C=CCC=O)c1 + O -> COC(=O)c1cccc(C=CCC(O)O)c1 | hydration of the carbonyl group | -37.4 | 12.4 |
| COC(=O)c1cccc(C=CCC=O)c1 + C -> C=Cc1cccc(C(=O)OC)c1 + CCC=O | exchange of groups with methane | 16.6 | 6.9 |